Conformers (calculated, gas phase, atoms numbered as in the SMILES, hydrogens last, ±0.4 kJ/mol):

C=Cc1ccnc(Cl)n1

| conformer | shape | ΔE (kJ/mol) |
| --- | --- | --- |
| 1 | C1-C2-C3-C4 180° | 0.00 |
| 2 | C1-C2-C3-C4 1° | 3.61 |

14
C=Cc1ccnc(Cl)n1 conformer 1, 0.00 kJ/mol
C -2.342 -0.530 1.047
C -1.691 0.177 0.121
C -0.239 0.103 -0.073
C 0.396 0.858 -1.056
C 1.770 0.728 -1.167
N 2.483 -0.080 -0.379
C 1.767 -0.748 0.518
Cl 2.664 -1.801 1.550
N 0.465 -0.714 0.726
H -1.804 -1.199 1.702
H -3.412 -0.445 1.158
H -2.225 0.849 -0.538
H -0.161 1.517 -1.703
H 2.329 1.284 -1.907

14
C=Cc1ccnc(Cl)n1 conformer 2, 3.61 kJ/mol
C 1.885 0.386 -1.743
C 0.832 -0.382 -1.451
C -0.021 -0.233 -0.267
C 0.149 0.754 0.704
C -0.738 0.756 1.763
N -1.728 -0.135 1.883
C -1.791 -1.022 0.903
Cl -3.055 -2.189 1.024
N -1.010 -1.133 -0.161
H 2.199 1.204 -1.110
H 2.465 0.209 -2.636
H 0.544 -1.195 -2.103
H 0.936 1.489 0.642
H -0.666 1.493 2.552

C=Cc1ccnc([Si](C)(C)C)n1

| conformer | shape | ΔE (kJ/mol) |
| --- | --- | --- |
| 1 | C1-C2-C3-C4 -180°; N6-C7-Si8-C9 180° | 0.00 |
| 2 | C1-C2-C3-C4 -8°; N6-C7-Si8-C9 -180° | 3.31 |

C=Cc1nccc(-c2ccc(F)cc2)n1

| conformer | shape | ΔE (kJ/mol) |
| --- | --- | --- |
| 1 | C1-C2-C3-N4 177°; C6-C7-C8-C9 157° | 0.00 |
| 2 | C1-C2-C3-N4 0°; C6-C7-C8-C9 -180° | 0.36 |